Geometry and vibrations (computed, isolated molecules, Å, at the energy minimum):

O=C(/C=C\[C@@H]1CO1)OCCCO, C8H12O4

24
O=C(/C=C\[C@@H]1CO1)OCCCO
C -2.274 1.411 0.149
H -2.690 3.217 -1.844
H -2.519 2.043 -3.250
C -2.752 2.198 -2.205
C -0.473 -0.250 0.582
C 1.108 -1.800 1.455
O -0.324 -0.686 -0.542
H 4.043 -0.835 -0.162
C 2.967 -1.002 -0.148
C -2.531 1.091 -1.264
O 2.379 0.178 -0.657
H 3.184 -2.169 1.610
C 2.547 -1.347 1.273
H -2.158 0.156 -1.649
C -1.390 0.835 0.974
H 2.740 -0.500 1.933
H 1.478 -0.038 -0.914
H 0.765 -2.399 0.613
H -1.316 1.163 2.000
H 2.758 -1.851 -0.807
O -3.851 1.448 -1.707
H 1.008 -2.375 2.371
H -2.899 2.205 0.542
O 0.198 -0.696 1.647

Frequencies (harmonic, cm-1): 25, 46, 64, 67, 113, 140, 194, 236, 261, 309, 317, 365, 412, 461, 490, 566, 592, 721, 733, 793, 840, 849, 857, 898, 931, 948, 964, 995, 1013, 1080, 1096, 1119, 1128, 1133, 1159, 1178, 1233, 1248, 1264, 1270, 1283, 1332, 1364, 1399, 1416, 1425, 1438, 1465, 1471, 1499, 1511, 1526, 1698, 1745, 3009, 3034, 3077, 3090, 3097, 3111, 3139, 3165, 3207, 3213, 3222, 3779
Zero-point energy: 519 kJ/mol
Entropy at 298.15 K (vibrations below 60 cm^-1 counted as 60): 467.0 J/(mol K)
Rotational constants (GHz): 2.047, 0.425, 0.380

C=C(C)/C(Cc1ccc(N)cc1)=N\C, C12H16N2

30
C=C(C)/C(Cc1ccc(N)cc1)=N\C
H -0.033 -2.372 -1.063
H -2.833 1.627 -1.767
H -4.678 0.112 -2.073
C -2.021 -1.627 -1.324
C -0.843 0.871 -1.511
H -0.090 -0.629 2.957
H -0.747 -0.017 1.428
H 1.951 -1.041 -1.241
C 0.102 0.030 2.112
H -4.546 -1.528 -1.872
H 1.955 3.040 1.804
H 1.800 -2.060 2.577
H 3.634 2.580 1.598
N 2.312 1.636 0.314
C 2.617 2.193 1.621
C -0.029 -0.245 -1.313
H 2.530 1.484 2.447
C 1.363 -0.366 1.401
H 1.867 0.614 -1.871
C -2.828 -0.507 -1.522
C -0.642 -1.491 -1.222
H 2.984 -1.703 1.200
C 1.458 -0.073 -1.131
C 1.774 0.484 0.236
C -2.220 0.747 -1.615
H -2.476 -2.606 -1.245
H -0.389 1.852 -1.576
N -4.221 -0.626 -1.564
H 0.166 1.057 2.474
C 2.087 -1.434 1.742

Frequencies (harmonic, cm-1): 33, 40, 49, 71, 137, 144, 176, 215, 224, 242, 268, 269, 325, 359, 393, 403, 416, 468, 502, 526, 609, 641, 652, 664, 706, 732, 762, 807, 832, 842, 864, 916, 921, 950, 957, 974, 1027, 1035, 1047, 1073, 1095, 1112, 1127, 1143, 1187, 1198, 1215, 1232, 1302, 1315, 1334, 1344, 1358, 1410, 1436, 1444, 1471, 1474, 1483, 1492, 1498, 1516, 1558, 1634, 1657, 1674, 1680, 1712, 3019, 3031, 3043, 3094, 3097, 3110, 3111, 3123, 3137, 3166, 3166, 3181, 3184, 3227, 3563, 3664
Zero-point energy: 672 kJ/mol
Entropy at 298.15 K (vibrations below 60 cm^-1 counted as 60): 500.7 J/(mol K)
Rotational constants (GHz): 1.342, 0.394, 0.371